Conformers of CC(C)n1ncc(C[C@H]2CC[C@@H](Br)[C@@H]2C(C)(C)C)n1, computed (isolated molecules, atoms numbered as in the SMILES, hydrogens last, machine-learned potential, ±0.004 eV)

conformer: shape, energy above the lowest (eV)
1: C1-C2-N4-N5 -52°; C6-C7-C8-C9 104°; C7-C8-C9-C10 180°; C12-C14-C15-C16 -66°, 0.000
2: C1-C2-N4-N5 -63°; C6-C7-C8-C9 -98°; C7-C8-C9-C10 -68°; C12-C14-C15-C16 -55°, 0.008
3: C1-C2-N4-N5 -107°; C6-C7-C8-C9 -110°; C7-C8-C9-C10 62°; C12-C14-C15-C16 -54°, 0.015
4: C1-C2-N4-N5 -57°; C6-C7-C8-C9 -114°; C7-C8-C9-C10 63°; C12-C14-C15-C16 -54°, 0.021
5: C1-C2-N4-N5 -103°; C6-C7-C8-C9 94°; C7-C8-C9-C10 -56°; C12-C14-C15-C16 60°, 0.034